Conformers, computed (isolated molecules, atoms numbered as in the SMILES, hydrogens last, ±0.004 eV):

O=C(O)[C@@H]1C[C@@H]2CCCCC[C@]2(C(=O)C[C@H]2CC[C@H]3CCN[C@@H]32)N1:

| conformer | shape | ΔE (eV) |
| --- | --- | --- |
| 1 | O1-C2-O3-H25 177°; O1-C2-C4-C5 -54°; C11-C12-C13-O14 -131°; C12-C13-C15-C16 79°; C13-C15-C16-C17 54°; hydrogen bond O3-H···N24 1.87 Å | 0.000 |
| 2 | O1-C2-O3-H25 0°; O1-C2-C4-C5 115°; C11-C12-C13-O14 96°; C12-C13-C15-C16 148°; C13-C15-C16-C17 174°; hydrogen bond N24-H···O1 2.20 Å | 0.017 |
| 3 | O1-C2-O3-H25 -1°; O1-C2-C4-C5 96°; C11-C12-C13-O14 -120°; C12-C13-C15-C16 149°; C13-C15-C16-C17 174° | 0.042 |
| 4 | O1-C2-O3-H25 0°; O1-C2-C4-C5 113°; C11-C12-C13-O14 69°; C12-C13-C15-C16 73°; C13-C15-C16-C17 64°; hydrogen bond N24-H···O1 2.19 Å | 0.080 |
| 5 | O1-C2-O3-H25 -177°; O1-C2-C4-C5 -82°; C11-C12-C13-O14 131°; C12-C13-C15-C16 103°; C13-C15-C16-C17 65°; hydrogen bond O3-H···N24 1.95 Å | 0.093 |

O=C(O)[C@@H]1C[C@@H]2CCCS[C@@H]2C1:

| conformer | shape | ΔE (eV) |
| --- | --- | --- |
| 1 | O1-C2-O3-H13 1°; O1-C2-C4-C5 -21°; C5 on C6 axial; C12 on C11 equatorial | 0.000 |
| 2 | O1-C2-O3-H13 0°; O1-C2-C4-C5 138°; C5 on C6 axial; C12 on C11 equatorial | 0.003 |
| 3 | O1-C2-O3-H13 -1°; O1-C2-C4-C5 97° | 0.125 |
| 4 | O1-C2-O3-H13 -1°; O1-C2-C4-C5 74° | 0.136 |
| 5 | O1-C2-O3-H13 1°; O1-C2-C4-C5 13° | 0.181 |